Calculated positions (Å) and forces (eV/Å, ±0.009), distorted molecules. Atoms in the order of the SMILES, hydrogens last

## C=CCCCCP(=O)(OC)OC

Energy above the relaxed shape: 6.321 eV

atom	x (Å)	y (Å)	z (Å)	Fx (eV/Å)	Fy (eV/Å)	Fz (eV/Å)
C1	2.316	-3.947	-2.642	-8.378	0.069	-0.191
C2	1.006	-3.218	-2.503	2.943	-11.444	-1.240
C3	0.793	-1.946	-2.113	2.598	3.597	-0.995
C4	0.030	-1.754	-0.937	1.314	-3.812	6.535
C5	-0.046	-0.410	-0.489	-4.555	4.335	-0.495
C6	-0.785	-0.241	0.801	-0.204	2.140	5.135
P7	-1.179	1.694	1.418	5.515	-4.486	-10.909
O8	-2.017	2.291	0.380	-0.634	1.331	0.823
O9	-1.594	1.346	2.754	-2.100	2.173	6.248
C10	-2.051	2.743	3.282	3.686	-3.571	7.777
O11	0.383	2.234	1.349	-1.792	0.045	1.370
C12	0.795	3.207	0.377	2.192	-0.969	0.650
H13	2.291	-5.002	-2.990	0.029	0.955	0.484
H14	3.141	-3.402	-2.769	3.301	2.016	-0.088
H15	-0.002	-3.965	-2.503	2.806	1.964	-0.142
H16	0.234	-1.555	-2.900	-0.990	1.531	-1.634
H17	1.813	-1.472	-2.130	-1.064	0.308	0.387
H18	-0.907	-2.384	-0.824	0.863	1.100	-0.595
H19	0.685	-2.189	0.109	-1.374	0.199	-2.901
H20	0.838	0.210	-0.422	0.517	-0.443	-0.279
H21	-0.786	0.144	-1.173	1.263	-0.257	0.117
H22	-1.758	-0.721	1.106	0.774	0.011	-1.418
H23	-0.137	-0.539	1.703	-0.469	0.088	-1.201
H24	-2.494	2.341	4.306	0.815	1.063	-1.871
H25	-2.854	3.049	2.799	-2.904	2.012	-2.900
H26	-1.136	3.373	3.672	-1.920	-1.005	-1.776
H27	1.384	2.600	-0.389	-0.728	1.230	0.757
H28	-0.066	3.665	-0.039	-0.500	0.613	-0.548
H29	1.485	3.920	0.943	-1.003	-0.795	-1.101

## C[S@](=O)[C@H](N)Cc1cccs1

Energy above the relaxed shape: 3.141 eV

atom	x (Å)	y (Å)	z (Å)	Fx (eV/Å)	Fy (eV/Å)	Fz (eV/Å)
C1	-1.787	-1.988	1.858	-0.001	-0.016	-0.010
S2	-1.326	-0.986	0.437	0.024	0.014	-0.002
O3	-1.577	-1.834	-0.759	-0.015	-0.010	0.003
C4	0.496	-1.025	0.757	0.023	-0.079	-0.063
N5	0.892	-0.156	1.830	0.012	0.020	0.043
C6	1.198	-0.675	-0.554	-0.185	-0.095	-0.088
C7	0.898	0.707	-1.048	-0.145	-1.952	0.185
C8	-0.113	1.091	-1.887	-0.706	-2.237	-0.189
C9	-0.135	2.493	-2.127	-8.868	-5.304	-5.971
C10	0.796	2.835	-1.464	8.532	16.215	3.951
S11	1.827	2.071	-0.552	1.690	-2.697	1.737
H12	-1.508	-1.486	2.783	0.002	0.004	0.010
H13	-1.304	-2.960	1.770	-0.009	0.008	0.001
H14	-2.867	-2.103	1.820	0.003	-0.002	0.002
H15	0.729	-2.061	1.015	-0.007	0.019	0.016
H16	0.654	0.809	1.640	-0.023	-0.001	0.005
H17	0.495	-0.424	2.718	0.007	0.011	-0.010
H18	0.880	-1.392	-1.309	0.006	-0.056	0.026
H19	2.268	-0.802	-0.389	0.006	-0.002	-0.012
H20	-0.814	0.383	-2.306	0.048	-0.174	0.056
H21	-0.853	2.987	-2.762	0.311	0.212	0.202
H22	1.084	4.204	-1.471	-0.706	-3.879	0.109

## Nc1ccc(C(=O)C(=O)CO)cc1

Energy above the relaxed shape: 0.292 eV

atom	x (Å)	y (Å)	z (Å)	Fx (eV/Å)	Fy (eV/Å)	Fz (eV/Å)
N1	0.984	1.690	3.707	-0.135	0.102	0.054
C2	0.541	1.243	2.478	1.612	-0.698	-0.237
C3	-0.782	1.477	2.075	0.177	-0.137	-0.146
C4	-1.238	0.986	0.871	-0.040	0.011	0.003
C5	-0.394	0.254	0.025	0.161	0.097	0.280
C6	-0.955	-0.261	-1.228	0.032	-0.047	-0.047
O7	-2.132	-0.159	-1.533	0.016	0.019	0.026
C8	-0.061	-0.966	-2.250	0.019	0.020	0.020
O9	1.077	-0.618	-2.480	-0.011	-0.003	-0.014
C10	-0.698	-2.088	-3.029	-0.030	0.006	0.019
O11	0.209	-2.647	-3.934	-0.025	-0.031	-0.023
C12	0.925	0.021	0.430	1.297	0.185	1.191
C13	1.467	0.488	1.666	-6.600	1.159	-2.127
H14	0.474	2.453	4.112	-0.010	0.032	0.057
H15	1.979	1.771	3.818	-0.038	0.006	0.005
H16	-1.442	2.043	2.719	0.051	-0.016	0.010
H17	-2.258	1.160	0.557	0.010	-0.003	0.003
H18	-1.050	-2.839	-2.315	0.000	-0.004	-0.004
H19	-1.582	-1.692	-3.534	0.010	-0.001	0.002
H20	1.014	-2.120	-3.869	0.037	0.022	0.005
H21	1.599	-0.530	-0.208	-0.081	-0.047	-0.127
H22	2.406	0.315	1.947	3.548	-0.667	1.048